**Bonds broken and formed (computed, gas phase, 298.15 K, bond dissociation enthalpies in kcal/mol, from a machine-learned potential, ±0.5 kcal/mol)**

CC(=O)OOCC#N + hydrogen peroxide, OO → N#CCOO + peracetic acid, CC(=O)OO
Broken: O-O in CC(=O)OOCC#N 36.8, O-O in hydrogen peroxide, OO 50.1
Formed: O-O in N#CCOO 46.0, O-O in peracetic acid, CC(=O)OO 45.8
ΔH = 86.9 - 91.8 = -4.9 kcal/mol

OCCCc1cscn1 + hydrogen, [H][H] → methanol, CO + CCc1cscn1
Broken: C-C in OCCCc1cscn1 89.6, H-H in hydrogen, [H][H] 104.1
Formed: C-H in methanol, CO 96.0, C-H in CCc1cscn1 102.0
ΔH = 193.7 - 198.0 = -4.3 kcal/mol

CSc1c[nH]c(C(C)=O)n1 + water, O → CC(=O)c1nc(O)c[nH]1 + methanethiol, CS
Broken: C-S in CSc1c[nH]c(C(C)=O)n1 91.2, O-H in water, O 118.6
Formed: C-O in CC(=O)c1nc(O)c[nH]1 117.3, S-H in methanethiol, CS 86.1
ΔH = 209.8 - 203.4 = 6.4 kcal/mol

N#CCOC(=O)NCBr + water, O → ONCBr + N#CCOC=O
Broken: N-C in N#CCOC(=O)NCBr 103.6, O-H in water, O 118.6
Formed: N-O in ONCBr 65.0, C-H in N#CCOC=O 100.6
ΔH = 222.2 - 165.6 = 56.6 kcal/mol